# Deprotonation enthalpies of COC1CCCCC1C(C)=O (computed, gas phase, 298.15 K, from a machine-learned potential, ±0.5 kcal/mol)

ion formed,atom,deprotonation enthalpy (kcal/mol)
[CH2-]C(=O)C1CCCCC1OC,C,363.8
COC1CCCC[C-]1C(C)=O,C,367.0